# Conformers of CO[C@H]1CC[C@@]2(NC(=O)N[C@H]3CN[C@H](N)C3)[C@H](CC[C@H]2NO)C1, computed (gas phase, atoms numbered as in the SMILES, hydrogens last, machine-learned potential, ±0.1 kcal/mol)

conformer: shape | energy above the lowest (kcal/mol)
1: C1-O2-C3-C4 73°; C5-C6-N7-C8 174°; C6-N7-C8-O9 5°; N7-C8-N10-C11 16°; C8-N10-C11-C12 -65°; O2 on C3 equatorial; N7 on C6 axial; C20 on C6 equatorial; C18 on C17 axial; hydrogen bond N7-H···N13 2.01 Å | 0.00
2: C1-O2-C3-C4 78°; C5-C6-N7-C8 -62°; C6-N7-C8-O9 -15°; N7-C8-N10-C11 167°; C8-N10-C11-C12 169°; hydrogen bond N7-H···O2 1.99 Å | 3.70
3: C1-O2-C3-C4 170°; C5-C6-N7-C8 -49°; C6-N7-C8-O9 165°; N7-C8-N10-C11 180°; C8-N10-C11-C12 -54°; O2 on C3 equatorial; N7 on C6 axial; C20 on C6 equatorial; C18 on C17 axial; hydrogen bond N10-H···O22 2.03 Å; hydrogen bond N13-H···O9 2.28 Å | 3.88
4: C1-O2-C3-C4 74°; C5-C6-N7-C8 170°; C6-N7-C8-O9 13°; N7-C8-N10-C11 -172°; C8-N10-C11-C12 -70°; O2 on C3 equatorial; N7 on C6 axial; C20 on C6 equatorial; C18 on C17 axial | 3.89